# Enthalpies of isomers, computed (gas phase, 298.15 K)

## C14H14O (±1 kJ/mol)

isomer	enthalpy above the lowest of these (kJ/mol)
CC#C[C@H](C=O)/C=C/c1ccc(C)cc1	0.0
CC#C[C@H](C=O)/C=C\c1ccc(C)cc1	8.7

## C13H19NO (±1 kJ/mol)

isomer	enthalpy above the lowest of these (kJ/mol)
CC(C)(C)CO/C=C\c1ccc(N)cc1	0.0
CC(C)(C)CO/C=C/c1ccc(N)cc1	0.5

## C15H18O (±1.1 kJ/mol)

isomer	enthalpy above the lowest of these (kJ/mol)
CC(=O)C[C@H]1C[C@H]1/C=C/Cc1ccccc1	0.0
CC(=O)C[C@H]1C[C@@H]1/C=C/Cc1ccccc1	3.4
CC(=O)C[C@H]1C[C@H]1/C=C\Cc1ccccc1	4.0
CC(=O)C[C@H]1C[C@@H]1/C=C\Cc1ccccc1	7.3

## C6H11N (±0.7 kJ/mol)

isomer	enthalpy above the lowest of these (kJ/mol)
N[C@H]1[C@@H]2CCC[C@H]12	0.0
N[C@@H]1[C@@H]2CCC[C@H]12	8.0

## C9H15F3 (±0.9 kJ/mol)

isomer	enthalpy above the lowest of these (kJ/mol)
CC[C@H]1CCC[C@@H](C(F)(F)F)C1	0.0
CC[C@H]1CCC[C@H](C(F)(F)F)C1	7.1

## C10H10N4S (±1 kJ/mol)

isomer	enthalpy above the lowest of these (kJ/mol)
Cc1nsc(/C=C/c2cc(N)ccn2)n1	0.0
Cc1nsc(/C=C\c2cc(N)ccn2)n1	20.2

## C10H18OS2 (±2 kJ/mol)

isomer	enthalpy above the lowest of these (kJ/mol)
CC[C@H]1C[C@H]2CSCC[C@H]2SCO1	0.0
C=C[C@H](S/C=C/C(C)(C)C)[S@@](C)=O	155.7

## C16H20OS (±1.2 kJ/mol)

isomer	enthalpy above the lowest of these (kJ/mol)
O=C(Cc1ccccc1)[C@H]1CC[C@@H]2CCS[C@@H]2C1	0.0
O=C(Cc1ccccc1)[C@H]1CC[C@@H]2CCS[C@H]2C1	4.0
O=C(Cc1ccccc1)[C@H]1CC[C@H]2CCS[C@@H]2C1	5.8
O=C(Cc1ccccc1)[C@H]1CC[C@H]2CCS[C@H]2C1	10.8